Proton affinities (calculated, isolated molecules, 298.15 K, machine-learned potential, ±2 kJ/mol)

**CC(CCC(=O)O)C(=O)O**

ion formed,atom,proton affinity (kJ/mol)
CC(CCC(=O)O)C(O)=[OH+],O,879.9
CC(CCC(O)=[OH+])C(=O)O,O,878.6

**CC(CCC(=O)O)C(=O)OO**

ion formed,atom,proton affinity (kJ/mol)
CC(CCC(=O)O)C(=[OH+])OO,O,859.0
CC(CCC(O)=[OH+])C(=O)OO,O,855.6

**CC(CCC(=O)O)Cc1ccccc1**

ion formed,atom,proton affinity (kJ/mol)
CC(CCC(O)=[OH+])Cc1ccccc1,O,855.5
CC(CCC(=O)[OH2+])Cc1ccccc1,O,787.3

**CC(CCC(=O)O)N(C)C**

ion formed,atom,proton affinity (kJ/mol)
CC(CCC(=O)O)[NH+](C)C,N,997.7

**CC(CCC(=O)O)OS(=O)(=O)O**

ion formed,atom,proton affinity (kJ/mol)
CC(CCC(O)=[OH+])OS(=O)(=O)O,O,837.0

**CC(CCC(=O)O)S(C)(=O)=O**

ion formed,atom,proton affinity (kJ/mol)
CC(CCC(O)=[OH+])S(C)(=O)=O,O,882.0
CC(CCC(=O)O)S(C)(=O)=[OH+],O,881.7

**CC(CCC(=O)O)[N+](=O)[O-]**

ion formed,atom,proton affinity (kJ/mol)
CC(CCC(O)=[OH+])[N+](=O)[O-],O,837.3
CC(CCC(=O)[OH2+])[N+](=O)[O-],O,749.7

**CC(CCC(=O)O)c1ccccc1**

ion formed,atom,proton affinity (kJ/mol)
CC(CCC(O)=[OH+])c1ccccc1,O,850.3
CC(CCC(=O)[OH2+])c1ccccc1,O,783.9

**CC(CCC(C)(C)C)C(=O)O**

ion formed,atom,proton affinity (kJ/mol)
CC(CCC(C)(C)C)C(O)=[OH+],O,826.7

**CC(CCC(C)(C)C)C(N)=O**

ion formed,atom,proton affinity (kJ/mol)
CC(CCC(C)(C)C)C(N)=[OH+],O,894.8